Calculated bonds broken and formed (isolated molecules, 298.15 K, bond dissociation enthalpies in kJ/mol, ±2 kJ/mol)

N#Cc1cnccc1C(N)=O + hydrogen chloride (Cl) -> N#Cc1cnc(Cl)cc1C(N)=O + hydrogen ([H][H]): ΔH 61.5 kJ/mol
  broken: C-H in N#Cc1cnccc1C(N)=O 455.3, Cl-H in hydrogen chloride (Cl) 431.1
  formed: C-Cl in N#Cc1cnc(Cl)cc1C(N)=O 389.5, H-H in hydrogen ([H][H]) 435.4

N#Cc1cnccc1Cc1ccccc1 + chlorine (ClCl) -> N#Cc1cnccc1C(Cl)c1ccccc1 + hydrogen chloride (Cl): ΔH -112.1 kJ/mol
  broken: C-H in N#Cc1cnccc1Cc1ccccc1 349.2, Cl-Cl in chlorine (ClCl) 242.0
  formed: C-Cl in N#Cc1cnccc1C(Cl)c1ccccc1 272.2, H-Cl in hydrogen chloride (Cl) 431.1

N#Cc1cnccc1[N+](=O)[O-] + hydrogen bromide (Br) -> O=[N+]([O-])c1ccncc1Br + hydrogen cyanide (C#N): ΔH 49.1 kJ/mol
  broken: C-C in N#Cc1cnccc1[N+](=O)[O-] 540.8, Br-H in hydrogen bromide (Br) 364.7
  formed: C-Br in O=[N+]([O-])c1ccncc1Br 328.1, C-H in hydrogen cyanide (C#N) 528.3

NC(=O)c1ccncc1Br + hydrogen fluoride (F) -> NF + O=Cc1ccncc1Br: ΔH 309.1 kJ/mol
  broken: N-C in NC(=O)c1ccncc1Br 414.0, F-H in hydrogen fluoride (F) 570.3
  formed: N-F in NF 291.8, C-H in O=Cc1ccncc1Br 383.4

NC(=O)c1ccncc1C1CC1 + ammonia (N) -> urea (NC(N)=O) + 3-cyclopropylpyridine (c1cncc(C2CC2)c1): ΔH -19.5 kJ/mol
  broken: C-C in NC(=O)c1ccncc1C1CC1 403.5, N-H in ammonia (N) 448.6
  formed: C-N in urea (NC(N)=O) 405.5, C-H in 3-cyclopropylpyridine (c1cncc(C2CC2)c1) 466.1

NC(=O)c1ccncc1Cl + hydrogen bromide (Br) -> NC(=O)c1cc(Br)ncc1Cl + hydrogen ([H][H]): ΔH 59.3 kJ/mol
  broken: C-H in NC(=O)c1ccncc1Cl 456.0, Br-H in hydrogen bromide (Br) 364.7
  formed: C-Br in NC(=O)c1cc(Br)ncc1Cl 326.0, H-H in hydrogen ([H][H]) 435.4